Conformers, computed (gas phase, atoms numbered as in the SMILES, hydrogens last, machine-learned potential, ±0.4 kJ/mol)

**C[C@@H](O)[C@@H]1CC[C@@H](N)[C@H](C#Cc2nc[nH]n2)[C@@](C)(N)CC1**

| conformer | shape | energy above the lowest (kJ/mol) |
| --- | --- | --- |
| 1 | C1-C2-O3-H26 62°; C1-C2-C4-C5 -180°; C6-C7-N8-H33 180°; C9-C17-N19-H41 -177° | 0.00 |
| 2 | C1-C2-O3-H26 -52°; C1-C2-C4-C5 -56°; C6-C7-N8-H33 179°; C9-C17-N19-H41 -178° | 5.69 |
| 3 | C1-C2-O3-H26 -176°; C1-C2-C4-C5 -173°; C6-C7-N8-H33 58°; C9-C17-N19-H41 -60° | 7.49 |
| 4 | C1-C2-O3-H26 -52°; C1-C2-C4-C5 -179°; C6-C7-N8-H33 -177°; C9-C17-N19-H41 64° | 8.28 |
| 5 | C1-C2-O3-H26 -53°; C1-C2-C4-C5 -59°; C6-C7-N8-H33 -180°; C9-C17-N19-H41 -52° | 8.82 |

**C[C@@H](O)[C@@H]1CCNC1**

| conformer | shape | energy above the lowest (kJ/mol) |
| --- | --- | --- |
| 1 | C1-C2-O3-H13 -57°; C1-C2-C4-C5 177° | 0.00 |
| 2 | C1-C2-O3-H13 -54°; C1-C2-C4-C5 -68° | 0.56 |
| 3 | C1-C2-O3-H13 54°; C1-C2-C4-C5 -70° | 3.29 |
| 4 | C1-C2-O3-H13 50°; C1-C2-C4-C5 66° | 4.01 |
| 5 | C1-C2-O3-H13 -179°; C1-C2-C4-C5 57° | 5.66 |

**C[C@@H](O)C[C@@H]1CCNCNC(C)(C)C1**

| conformer | shape | energy above the lowest (kJ/mol) |
| --- | --- | --- |
| 1 | C1-C2-O3-H19 177°; C1-C2-C4-C5 73°; C2-C4-C5-C6 -165° | 0.00 |
| 2 | C1-C2-O3-H19 -170°; C1-C2-C4-C5 175°; C2-C4-C5-C6 -153° | 4.26 |
| 3 | C1-C2-O3-H19 179°; C1-C2-C4-C5 -46°; C2-C4-C5-C6 -63° | 6.18 |
| 4 | C1-C2-O3-H19 177°; C1-C2-C4-C5 73°; C2-C4-C5-C6 -165° | 7.01 |
| 5 | C1-C2-O3-H19 175°; C1-C2-C4-C5 176°; C2-C4-C5-C6 -69° | 10.18 |

**C[C@@H](O)C[C@@H]1c2ncsc2S[C@@]1(C)F**

| conformer | shape | energy above the lowest (kJ/mol) |
| --- | --- | --- |
| 1 | C1-C2-O3-H19 55°; C1-C2-C4-C5 -51°; C2-C4-C5-C6 -67°; hydrogen bond O3-H···N7 2.03 Å | 0.00 |
| 2 | C1-C2-O3-H19 -73°; C1-C2-C4-C5 176°; C2-C4-C5-C6 -69° | 1.24 |
| 3 | C1-C2-O3-H19 52°; C1-C2-C4-C5 173°; C2-C4-C5-C6 -73° | 6.26 |
| 4 | C1-C2-O3-H19 -169°; C1-C2-C4-C5 174°; C2-C4-C5-C6 -162° | 8.00 |
| 5 | C1-C2-O3-H19 167°; C1-C2-C4-C5 154°; C2-C4-C5-C6 46°; hydrogen bond O3-H···N7 2.30 Å | 8.28 |